Calculated reaction thermochemistry (gas phase, 298.15 K, from a machine-learned potential, ±0.02 eV)

reaction	type	heat of reaction (eV)	Gibbs energy of reaction (eV)	log10 K
C=CC=CCC + [H][H] -> C=CCCCC	hydrogenation of the C=C bond	-1.042	-0.675	11.4
C=CC=CCC#N + C=CC=C -> C=CC1CC=CCC1CC#N	Diels-Alder reaction with 1,3-butadiene	-1.623	-0.977	16.5
C=CC=CCC(=O)O + C -> C=CC + C=CCC(=O)O	exchange of groups with methane	0.370	0.278	-4.7